Computed bond dissociation enthalpies (isolated molecules, 298.15 K, machine-learned potential, ±2 kJ/mol)

C#Cc1cccc(NCC)c1:

{"bond": "C-C", "radicals_formed": "[C]#C + CCNc1c[c]ccc1", "bond_dissociation_enthalpy_kj_per_mol": 584}
{"bond": "C-H", "radicals_formed": "[C]#Cc1cccc(NCC)c1 + hydrogen atom ([H])", "bond_dissociation_enthalpy_kj_per_mol": 543}
{"bond": "C-H", "radicals_formed": "C#Cc1[c]ccc(NCC)c1 + hydrogen atom ([H])", "bond_dissociation_enthalpy_kj_per_mol": 481}
{"bond": "C-H", "radicals_formed": "C#Cc1[c]c(NCC)ccc1 + hydrogen atom ([H])", "bond_dissociation_enthalpy_kj_per_mol": 477}
{"bond": "C-H", "radicals_formed": "C#Cc1cc[c]c(NCC)c1 + hydrogen atom ([H])", "bond_dissociation_enthalpy_kj_per_mol": 473}
{"bond": "C-H", "radicals_formed": "C#Cc1c[c]cc(NCC)c1 + hydrogen atom ([H])", "bond_dissociation_enthalpy_kj_per_mol": 471}
{"bond": "C-H", "radicals_formed": "C#Cc1cccc(NC[CH2])c1 + hydrogen atom ([H])", "bond_dissociation_enthalpy_kj_per_mol": 427}
{"bond": "C-N", "radicals_formed": "C#Cc1c[c]ccc1 + CC[NH]", "bond_dissociation_enthalpy_kj_per_mol": 422}
{"bond": "C-H", "radicals_formed": "C#Cc1cccc(N[CH]C)c1 + hydrogen atom ([H])", "bond_dissociation_enthalpy_kj_per_mol": 381}
{"bond": "N-H", "radicals_formed": "C#Cc1cccc([N]CC)c1 + hydrogen atom ([H])", "bond_dissociation_enthalpy_kj_per_mol": 372}
{"bond": "C-C", "radicals_formed": "C#Cc1cccc(N[CH2])c1 + methyl radical ([CH3])", "bond_dissociation_enthalpy_kj_per_mol": 341}
{"bond": "C-N", "radicals_formed": "C#Cc1cccc([NH])c1 + ethyl radical ([CH2]C)", "bond_dissociation_enthalpy_kj_per_mol": 308}

C#Cc1cccc(NCCC)c1:

{"bond": "C-C", "radicals_formed": "[C]#C + CCCNc1c[c]ccc1", "bond_dissociation_enthalpy_kj_per_mol": 584}
{"bond": "C-H", "radicals_formed": "[C]#Cc1cccc(NCCC)c1 + hydrogen atom ([H])", "bond_dissociation_enthalpy_kj_per_mol": 543}
{"bond": "C-H", "radicals_formed": "C#Cc1[c]ccc(NCCC)c1 + hydrogen atom ([H])", "bond_dissociation_enthalpy_kj_per_mol": 481}
{"bond": "C-H", "radicals_formed": "C#Cc1[c]c(NCCC)ccc1 + hydrogen atom ([H])", "bond_dissociation_enthalpy_kj_per_mol": 476}
{"bond": "C-H", "radicals_formed": "C#Cc1cc[c]c(NCCC)c1 + hydrogen atom ([H])", "bond_dissociation_enthalpy_kj_per_mol": 473}
{"bond": "C-H", "radicals_formed": "C#Cc1c[c]cc(NCCC)c1 + hydrogen atom ([H])", "bond_dissociation_enthalpy_kj_per_mol": 471}
{"bond": "C-H", "radicals_formed": "C#Cc1cccc(NCC[CH2])c1 + hydrogen atom ([H])", "bond_dissociation_enthalpy_kj_per_mol": 422}
{"bond": "C-N", "radicals_formed": "C#Cc1c[c]ccc1 + CCC[NH]", "bond_dissociation_enthalpy_kj_per_mol": 422}
{"bond": "C-H", "radicals_formed": "C#Cc1cccc(NC[CH]C)c1 + hydrogen atom ([H])", "bond_dissociation_enthalpy_kj_per_mol": 414}
{"bond": "C-H", "radicals_formed": "C#Cc1cccc(N[CH]CC)c1 + hydrogen atom ([H])", "bond_dissociation_enthalpy_kj_per_mol": 381}
{"bond": "C-C", "radicals_formed": "C#Cc1cccc(NC[CH2])c1 + methyl radical ([CH3])", "bond_dissociation_enthalpy_kj_per_mol": 377}
{"bond": "N-H", "radicals_formed": "C#Cc1cccc([N]CCC)c1 + hydrogen atom ([H])", "bond_dissociation_enthalpy_kj_per_mol": 371}
{"bond": "C-C", "radicals_formed": "C#Cc1cccc(N[CH2])c1 + ethyl radical ([CH2]C)", "bond_dissociation_enthalpy_kj_per_mol": 336}
{"bond": "C-N", "radicals_formed": "C#Cc1cccc([NH])c1 + [CH2]CC", "bond_dissociation_enthalpy_kj_per_mol": 310}